## Computed enthalpies of isomers (gas phase, 298.15 K)

### C14H13Cl (±0.7 kcal/mol)

isomer	enthalpy above the lowest of these (kcal/mol)
CC#C/C=C(/c1ccc(Cl)cc1)C1CC1	70.9
ClCc1cccc(Cc2ccccc2)c1	4.3
Cc1ccc(-c2cccc(CCl)c2)cc1	0.0

### C6H8O4S (±0.2 kcal/mol)

isomer	enthalpy above the lowest of these (kcal/mol)
C=C(/C=C\S(C)(=O)=O)C(=O)O	5.0
C=C(/C=C/S(C)(=O)=O)C(=O)O	0.0

### C4H6F2N2O2 (±0.5 kcal/mol)

isomer	enthalpy above the lowest of these (kcal/mol)
C/N=C(\CC(F)F)[N+](=O)[O-]	67.5
NC(=O)C[C@H](N=O)C(F)F	30.2
N/C=N\OC(=O)CC(F)F	15.0
NC(=O)/C(CC(F)F)=N/O	9.7
NC(=O)[C@]1(C(F)F)O[C@@H]1N	0.0

### C16H19NO2 (±0.3 kcal/mol)

isomer	enthalpy above the lowest of these (kcal/mol)
O=Cc1ccc(/C(C[C@H]2CCC[C@@H]3C[C@H]23)=N\O)cc1	1.4
O=Cc1ccc(/C(C[C@H]2CCC[C@@H]3C[C@H]23)=N/O)cc1	0.0

### C15H22N4O3 (±0.3 kcal/mol)

isomer	enthalpy above the lowest of these (kcal/mol)
CO[C@@](O)(/N=N/c1cccc2c1CCN2)[C@@]1(OC)CCCN1	0.2
CO[C@](O)(/N=N/c1cccc2c1CCN2)[C@@]1(OC)CCCN1	0.0

### C6H8O3S (±0.2 kcal/mol)

isomer	enthalpy above the lowest of these (kcal/mol)
C=C/C=C(/O)C(=O)[S@](C)=O	2.7
C=C/C=C(\O)C(=O)[S@](C)=O	0.0

### C11H9N3O (±0.7 kcal/mol)

isomer	enthalpy above the lowest of these (kcal/mol)
O=C(Cc1cnncn1)c1ccccc1	39.2
O=C(Nc1ccccc1)c1ccncn1	0.0

### C5H11F (±0.3 kcal/mol)

isomer	enthalpy above the lowest of these (kcal/mol)
CC[C@H](C)CF	8.2
CCC(F)CC	4.4
CCC[C@H](C)F	4.4
CCC(C)(C)F	0.0